## Computed reaction enthalpies from bond strengths (gas phase, 298.15 K, bond dissociation enthalpies in kcal/mol, from a machine-learned potential, ±0.5 kcal/mol)

CC(=O)ON=CC#N + hydrogen peroxide, OO → peracetic acid, CC(=O)OO + N#CC=NO: ΔH -8.8 kcal/mol
  broken: O-N in CC(=O)ON=CC#N 52.6, O-O in hydrogen peroxide, OO 50.1
  formed: O-O in peracetic acid, CC(=O)OO 45.8, N-O in N#CC=NO 65.7